Enthalpies of isomers, calculated (isolated molecules, 298.15 K):

C9H15NO3 (±1 kJ/mol)

isomer	enthalpy above the lowest of these (kJ/mol)
COC(=O)[C@H]1N[C@@H]2CCCC[C@H]2O1	15.4
COC(=O)[C@H]1N[C@H]2CCCC[C@@H]2O1	8.7
COC(=O)[C@H]1N[C@H]2CCCC[C@H]2O1	1.5
COC(=O)[C@H]1N[C@@H]2CCCC[C@@H]2O1	0.0

C14H15N7O (±1.3 kJ/mol)

isomer	enthalpy above the lowest of these (kJ/mol)
O=C(Nc1ccccc1/N=C\c1ncncn1)N1CCNC1	22.1
O=C(Nc1ccccc1/N=C/c1ncncn1)N1CCNC1	0.0

C4H5F3O2 (±1.7 kJ/mol)

isomer	enthalpy above the lowest of these (kJ/mol)
FC(F)(F)OC1COC1	211.8
C[C@H]1O[C@@H]1OC(F)(F)F	185.8
FC(F)(F)O[C@H]1CCO1	181.3
OCO/C=C/C(F)(F)F	170.1
O/C=C\[C@H](O)C(F)(F)F	141.8
O=C(CF)OCC(F)F	133.2
O=C[C@H](O)CC(F)(F)F	109.4
O=C(O)CCC(F)(F)F	0.0

C14H14N4S (±3 kJ/mol)

isomer	enthalpy above the lowest of these (kJ/mol)
CSc1cc2c(nn1)[C@H](/C=C/c1ccncn1)CC2	32.9
NNc1cccc(CSc2ccc3c[nH]cc3n2)c1	0.0

C13H16F3N (±3 kJ/mol)

isomer	enthalpy above the lowest of these (kJ/mol)
CN(C)[C@H]1CC[C@@H]1c1ccc(C(F)(F)F)cc1	124.0
C/N=C(\Cc1ccc(C(F)(F)F)cc1)C(C)C	61.1
CC(C)(C)CC(=N)c1ccc(C(F)(F)F)cc1	22.5
FC(F)(F)[C@]1(Cc2ccccc2)CCCNC1	21.1
FC(F)(F)N1CCC(Cc2ccccc2)CC1	0.0

C8H12O3S (±0.9 kJ/mol)

isomer	enthalpy above the lowest of these (kJ/mol)
C=C/C=C/O[C@H](C=C)S(C)(=O)=O	1.0
C=C/C=C\O[C@H](C=C)S(C)(=O)=O	0.0

C6H6ClNO2 (±0.8 kJ/mol)

isomer	enthalpy above the lowest of these (kJ/mol)
N#CCOC(=O)/C=C\CCl	6.7
N#CCOC(=O)/C=C/CCl	0.0

C13H27BN2O2SSi (±1.3 kJ/mol)

isomer	enthalpy above the lowest of these (kJ/mol)
C[C@H](B(O)O)[Si](C)(C)[C@@H](CS)[C@H]1CCNCC[C@H]1C#N	15.3
C[C@H](B(O)O)[Si](C)(C)[C@H](CS)[C@@H]1CCNCC[C@H]1C#N	12.5
C[C@H](B(O)O)[Si](C)(C)[C@H](CS)[C@H]1CCNCC[C@H]1C#N	10.9
C[C@H](B(O)O)[Si](C)(C)[C@H](CS)[C@@H]1CCNCC[C@@H]1C#N	0.0